A relaxed molecule: computed positions (nm); atoms in no particular order

19
C6H10N2O
C 0.0302 0.0063 -0.0904
H -0.1276 0.1372 0.2059
C -0.0961 0.1949 -0.0002
C 0.0809 -0.2202 0.0972
N -0.0886 0.0602 -0.0546
H 0.2236 -0.1702 -0.0467
C 0.1260 -0.2181 -0.0421
H 0.0604 -0.1468 -0.2333
N 0.0404 -0.2193 0.2055
H -0.0722 -0.1830 -0.1223
C 0.0277 -0.1401 -0.1297
H -0.0275 0.2563 -0.0579
H -0.1659 -0.0019 -0.0399
H 0.1362 -0.3207 -0.0769
H -0.1970 0.2318 -0.0171
H -0.0659 0.3014 0.1850
C -0.0600 0.1994 0.1474
O 0.1345 0.0695 -0.0921
H 0.0415 0.1629 0.1621

Bonds of each atom but hydrogen, with their lengths:
C1: N5 0.1353, C11 0.1516, O18 0.1220
C3: N5 0.1455, H12 0.1087, H15 0.1088, C17 0.1520
C4: C7 0.1464, N9 0.1156
N5: C1 0.1353, C3 0.1455, H13 0.1002
C7: C4 0.1464, H6 0.1088, C11 0.1530, H14 0.1088
N9: C4 0.1156
C11: C1 0.1516, C7 0.1530, H8 0.1088, H10 0.1090
C17: H2 0.1089, C3 0.1520, H16 0.1089, H19 0.1089
O18: C1 0.1220

Double bond: C1=O18
Triple bond: C4#N9

SMILES: CCNC(=O)CCC#N

Atoms in the order of the SMILES: C17, C3, N5, C1, O18, C11, C7, C4, N9